Isomers of C4H8BNO3, calculated (gas phase, 298.15 K, machine-learned potential, ±1.7 kJ/mol)

isomer,relative enthalpy (kJ/mol)
CC(=O)NBCC(=O)O,0
NC(=O)BCCC(=O)O,168